Vibrations (calculated, gas phase, harmonic):

S[C@@H]1CC[C@@H](Cl)[C@H](Br)C1, C6H10BrClS:

Frequencies (harmonic, cm-1): 74, 113, 143, 169, 208, 233, 280, 293, 321, 373, 429, 461, 482, 698, 744, 786, 850, 886, 917, 948, 993, 1001, 1056, 1104, 1115, 1139, 1165, 1194, 1234, 1262, 1282, 1306, 1319, 1320, 1366, 1374, 1379, 1382, 1485, 1493, 1500, 2693, 3025, 3034, 3043, 3047, 3081, 3097, 3103, 3108, 3118
Zero-point energy: 396.1 kJ/mol
Entropy at 298.15 K (vibrations below 60 cm^-1 counted as 60): 419.4 J/(mol K)
Rotational constants (GHz): 1.117, 0.495, 0.353

CO/C=N/C(=O)COC, C5H9NO3:

Frequencies (harmonic, cm-1): 52, 56, 106, 137, 160, 192, 195, 280, 301, 368, 381, 472, 585, 625, 774, 937, 963, 980, 1027, 1044, 1146, 1183, 1186, 1198, 1216, 1246, 1314, 1324, 1380, 1415, 1459, 1475, 1484, 1495, 1497, 1506, 1524, 1668, 1776, 2994, 3007, 3068, 3090, 3094, 3150, 3151, 3152, 3187
Zero-point energy: 382.9 kJ/mol
Entropy at 298.15 K (vibrations below 60 cm^-1 counted as 60): 417.5 J/(mol K)
Rotational constants (GHz): 5.148, 0.684, 0.638

CC[C@@H](NC=O)C(=O)O, C5H9NO3:

Frequencies (harmonic, cm-1): 56, 69, 100, 164, 189, 210, 266, 282, 354, 450, 514, 564, 589, 644, 735, 787, 794, 895, 941, 1006, 1035, 1096, 1112, 1145, 1187, 1233, 1279, 1315, 1334, 1384, 1418, 1422, 1426, 1497, 1509, 1513, 1537, 1755, 1812, 3006, 3039, 3062, 3072, 3104, 3125, 3130, 3619, 3771
Zero-point energy: 386.1 kJ/mol
Entropy at 298.15 K (vibrations below 60 cm^-1 counted as 60): 407.0 J/(mol K)
Rotational constants (GHz): 2.359, 1.157, 0.980

CO[C@@H]1C[C@@H](C(N)=O)S[C@H](NC(C)=O)[C@@H]1O, C9H16N2O4S:

Frequencies (harmonic, cm-1): 29, 37, 44, 50, 65, 81, 90, 106, 163, 182, 200, 238, 268, 280, 312, 324, 340, 346, 397, 406, 415, 439, 490, 505, 515, 544, 613, 633, 650, 670, 694, 712, 765, 793, 851, 889, 959, 975, 1004, 1020, 1044, 1047, 1061, 1099, 1125, 1146, 1168, 1184, 1193, 1199, 1226, 1240, 1247, 1256, 1272, 1309, 1330, 1345, 1373, 1383, 1387, 1408, 1419, 1447, 1476, 1481, 1486, 1494, 1503, 1518, 1536, 1606, 1743, 1749, 2995, 3006, 3018, 3060, 3062, 3074, 3086, 3086, 3130, 3144, 3147, 3152, 3568, 3633, 3716, 3808
Zero-point energy: 689.5 kJ/mol
Entropy at 298.15 K (vibrations below 60 cm^-1 counted as 60): 567.9 J/(mol K)
Rotational constants (GHz): 0.665, 0.362, 0.276